**(LiH)7 clusters (±0.05 eV), calculated**

isomer,shape,neighbours per atom,relative energy (eV)
A,compact,3.0,0.0
B,long,2.7,0.2
C,compact,2.9,0.2
D,compact,2.7,0.3
E,compact,2.9,0.3
F,compact,2.6,0.3
G,compact,2.6,0.3

Isomer A (Å):
H 0.893 0.821 -2.072
H 1.342 -1.282 0.127
H -1.234 2.103 -0.140
Li 0.048 1.755 1.136
Li 1.783 -0.675 -1.533
H 3.217 0.258 -0.937
H 1.759 1.702 0.738
Li -2.118 0.699 0.569
Li -0.759 0.937 -1.485
Li 2.120 1.693 -1.047
H -1.595 -0.492 -0.679
Li -0.341 -1.023 0.562
Li 2.473 0.027 0.696
H -0.842 0.273 1.770

Neighbours:
H: 7 with 3 Li
Li: 7 with 3 H

Isomer B (Å):
H 0.800 -0.254 -2.315
H 2.430 -0.393 0.317
Li -1.003 1.780 0.727
H -2.145 0.900 -0.375
Li 0.647 -1.908 -1.510
Li -0.653 0.377 -1.354
Li 0.688 -0.102 0.988
H 0.498 1.434 -0.214
Li 1.825 0.601 -1.108
H 1.954 -3.008 -1.118
Li 2.829 -2.034 -0.075
H -0.440 -1.195 -0.182
Li -1.819 -0.495 0.742
H -0.813 0.438 1.936

Neighbours:
H: 5 with 3 Li, 2 with 2 Li
Li: 5 with 3 H, 2 with 2 H

Isomer C (Å):
14
H7Li7
H      -0.385      1.293     -1.491
H       0.299      2.429      0.810
H      -1.826      0.980      2.671
Li     -0.150      1.524      2.274
H      -2.662      1.931     -0.232
Li     -2.875      1.020      1.246
Li      1.869     -0.513      1.377
H       0.494     -0.266      2.373
Li     -1.821      0.379     -0.931
Li     -1.034      2.611     -0.388
Li     -1.226     -0.655      2.070
H       2.367      0.157     -0.066
H      -2.178     -0.611      0.553
Li      1.130      1.298     -0.506

Neighbours:
H: 6 with 3 Li, 1 with 2 Li
Li: 6 with 3 H, 1 with 2 H


**(LiI)2 clusters (±0.05 eV)**

isomer,shape,neighbours per atom,relative energy (eV)
A,flat,2.0,0.0
B,straight,1.5,1.2

Isomer A (Å):
I (0.01, -1.15, -0.92); I (-3.90, 0.57, -0.40); Li (-2.35, -0.82, -1.90); Li (-1.55, 0.24, 0.58)

Neighbours:
I: 2 with 2 Li
Li: 2 with 2 I

Isomer B (Å):
4
Li2I2
Li     -0.003      0.008      0.326
I      -0.012      0.028      2.751
Li     -0.038     -0.004      5.427
I       0.009      0.013      7.861

Neighbours:
I: 1 with 2 Li, 1 with 1 Li
Li: 1 with 1 I, 1 with 2 I


**(LiOH)5 clusters (from a machine-learned potential, ±0.5 kcal/mol)**

| isomer | shape | neighbours per atom | relative energy (kcal/mol) |
| --- | --- | --- | --- |
| A | compact | 2.7 | 0 |
| B | compact | 2.5 | 1 |
| C | compact | 2.5 | 9 |
| D | long | 2.4 | 15 |
| E | long | 2.4 | 16 |
| F | compact | 2.5 | 17 |

Isomer A (Å):
15
Li5H5O5
H       1.889     -0.859      2.092
O       1.353     -0.511      1.385
O      -0.713      2.048      0.737
H      -1.073      2.821      1.163
O       0.196      0.142     -1.031
O      -1.513     -0.716      1.045
Li      0.061     -1.255      0.285
H       0.323      0.003     -1.968
O       2.376      1.995     -0.678
Li     -0.215      0.520      1.788
Li      0.608      2.094     -0.567
Li      2.023      0.351     -0.114
Li     -1.465      0.633     -0.190
H       3.091      2.609     -0.551
H      -2.211     -1.161      1.515

Neighbours:
H: 5 with 1 O
Li: 5 with 3 O
O: 3 with 1 H and 3 Li, 1 with 1 H and 4 Li, 1 with 1 H and 2 Li

Isomer B (Å):
15
Li5H5O5
O      -0.210     -1.192      0.266
Li     -1.546      0.148      0.039
H      -0.499     -2.078      0.468
H      -3.527      0.787      1.486
O       0.545      1.378      1.982
O       2.147      0.322     -0.178
O      -0.402      1.212     -1.053
H       1.177      1.761      2.588
H      -0.808      1.816     -1.669
Li      0.949      1.734      0.126
Li      1.115     -0.319      1.250
Li     -1.231      1.398      2.279
H       3.082      0.307     -0.349
Li      0.672     -0.313     -1.123
O      -2.582      0.797      1.386

Neighbours:
H: 5 with 1 O
Li: 4 with 3 O, 1 with 2 O
O: 4 with 1 H and 3 Li, 1 with 1 H and 2 Li

Isomer C (Å):
Li 1.169 -0.724 1.565
H 2.305 -0.264 -0.664
H -1.645 -1.543 -2.136
H 0.129 -3.028 1.680
Li 0.132 0.405 -1.814
H -0.984 2.651 -0.941
Li 0.732 1.422 0.402
O 0.463 -2.317 1.143
O 0.986 0.981 2.086
H 0.825 1.371 2.939
Li -1.866 0.370 -0.586
O -0.723 1.745 -0.803
O -1.149 -0.953 -1.574
O 1.363 -0.147 -0.558
Li 0.234 -1.730 -0.499

Neighbours:
H: 5 with 1 O
Li: 4 with 3 O, 1 with 2 O
O: 2 with 1 H and 2 Li, 2 with 1 H and 3 Li, 1 with 1 H and 4 Li


**(ZnSe)8 clusters (±0.05 eV)**

| isomer | shape | neighbours per atom | relative energy (eV) |
| --- | --- | --- | --- |
| A | compact | 3.0 | 0.0 |
| B | compact | 2.9 | 0.6 |
| C | compact | 3.0 | 0.6 |
| D | compact | 2.9 | 0.7 |
| E | long | 2.9 | 1.0 |
| F | long | 2.8 | 1.0 |
| G | compact | 3.0 | 1.1 |
| H | compact | 2.8 | 1.1 |

Isomer A (Å):
atom,x,y,z
Zn,-0.157,-1.754,-0.077
Se,3.595,-0.854,2.481
Zn,1.167,1.384,-0.853
Se,-2.388,2.570,1.865
Se,0.192,-0.019,3.936
Se,-2.304,-0.952,0.460
Zn,-1.494,0.383,2.344
Zn,2.641,-1.709,0.483
Se,-0.742,2.635,-1.631
Se,1.965,2.733,1.026
Zn,1.366,-1.846,2.946
Se,1.618,-0.837,-1.489
Zn,1.956,0.913,2.518
Zn,-2.168,1.316,-0.268
Se,1.004,-3.428,1.214
Zn,-0.369,3.161,0.769

Neighbours:
Se: 8 with 3 Zn
Zn: 8 with 3 Se

Isomer B (Å):
16
Zn8Se8
Zn      1.439      4.806     -0.814
Se     -0.664      4.067     -0.626
Zn      2.153      0.886      1.426
Se      4.061     -0.237      2.428
Zn      2.763      0.444     -1.767
Se      2.103      3.131      2.385
Se      1.967      2.164     -3.286
Zn      0.408      2.131     -1.358
Zn      3.796      3.037     -2.016
Se      0.906     -0.040     -0.353
Zn      4.135      2.054      3.174
Se      5.079      1.039     -1.500
Se      3.732      5.190     -0.944
Zn      3.985      3.999      1.114
Zn      5.304      1.120      0.847
Se      6.006      3.126      2.051

Neighbours:
Se: 7 with 3 Zn, 1 with 2 Zn
Zn: 7 with 3 Se, 1 with 2 Se

Isomer C (Å):
Zn 1.674 4.372 -1.240
Se -0.482 3.856 -0.729
Zn 2.307 0.603 1.425
Se 4.228 -0.447 2.462
Zn 3.047 0.424 -1.715
Se 2.094 2.825 2.396
Se 2.276 2.268 -3.103
Zn 0.513 1.840 -1.226
Zn 4.243 2.952 -1.867
Se 1.178 -0.332 -0.445
Zn 4.147 1.842 3.243
Se 5.385 0.890 -1.400
Se 3.901 5.072 -0.829
Zn 3.955 3.838 1.211
Zn 5.474 1.002 0.964
Se 5.995 3.025 2.212

Neighbours:
Se: 6 with 3 Zn, 1 with 2 Zn, 1 with 4 Zn
Zn: 8 with 3 Se